# Calculated bond lengths and angles (gas phase, atoms numbered as in the SMILES, hydrogens last)

## N#CCSSCCCl

| bond | length (Å) |
| --- | --- |
| N1#C2 | 1.156 |
| C2-C3 | 1.457 |
| C3-S4 | 1.823 |
| S4-S5 | 2.027 |
| S5-C6 | 1.818 |
| C6-C7 | 1.510 |
| C7-Cl8 | 1.782 |
| C3-H9 | 1.090 |
| C3-H10 | 1.087 |
| C6-H11 | 1.091 |
| C6-H12 | 1.089 |
| C7-H13 | 1.087 |
| C7-H14 | 1.087 |

| angle | value (degrees) |
| --- | --- |
| N1-C2-C3 | 177.9 |
| C2-C3-S4 | 112.2 |
| C3-S4-S5 | 102.9 |
| S4-S5-C6 | 103.5 |
| S5-C6-C7 | 114.7 |
| C6-C7-Cl8 | 112.0 |

## CN(C)[C@H]1[C@@H](C(F)(F)F)CC[C@]2(C#N)CCCC[C@H]12

| bond | length (Å) |
| --- | --- |
| C1-N2 | 1.447 |
| N2-C3 | 1.453 |
| N2-C4 | 1.447 |
| C4-C5 | 1.577 |
| C5-C6 | 1.511 |
| C6-F7 | 1.343 |
| C6-F8 | 1.340 |
| C6-F9 | 1.341 |
| C5-C10 | 1.540 |
| C10-C11 | 1.515 |
| C11-C12 | 1.548 |
| C12-C13 | 1.471 |
| C13#N14 | 1.157 |
| C12-C15 | 1.542 |
| C15-C16 | 1.519 |
| C16-C17 | 1.521 |
| C17-C18 | 1.522 |
| C18-C19 | 1.532 |
| C19-C4 | 1.541 |
| C19-C12 | 1.561 |
| C1-H20 | 1.090 |
| C1-H21 | 1.091 |
| C1-H22 | 1.097 |
| C3-H23 | 1.092 |
| C3-H24 | 1.086 |
| C3-H25 | 1.092 |
| C4-H26 | 1.094 |
| C5-H27 | 1.093 |
| C10-H28 | 1.088 |
| C10-H29 | 1.092 |
| C11-H30 | 1.092 |
| C11-H31 | 1.089 |
| C15-H32 | 1.093 |
| C15-H33 | 1.092 |
| C16-H34 | 1.090 |
| C16-H35 | 1.093 |
| C17-H36 | 1.094 |
| C17-H37 | 1.090 |
| C18-H38 | 1.086 |
| C18-H39 | 1.094 |
| C19-H40 | 1.093 |

| angle | value (degrees) |
| --- | --- |
| C1-N2-C3 | 112.6 |
| C1-N2-C4 | 114.7 |
| C3-N2-C4 | 120.2 |
| N2-C4-C5 | 120.1 |
| N2-C4-C19 | 113.0 |
| C5-C4-C19 | 109.4 |
| C4-C5-C6 | 117.4 |
| C4-C5-C10 | 110.9 |
| C6-C5-C10 | 107.8 |
| C5-C6-F7 | 110.6 |
| C5-C6-F8 | 112.9 |
| C5-C6-F9 | 113.0 |
| F7-C6-F8 | 105.9 |
| F7-C6-F9 | 106.6 |

## NCC(=O)/C=C\[C@H](O)C1CCC1

| bond | length (Å) |
| --- | --- |
| N1-C2 | 1.443 |
| C2-C3 | 1.520 |
| C3=O4 | 1.220 |
| C3-C5 | 1.477 |
| C5=C6 | 1.344 |
| C6-C7 | 1.507 |
| C7-O8 | 1.406 |
| C7-C9 | 1.521 |
| C9-C10 | 1.546 |
| C10-C11 | 1.544 |
| C11-C12 | 1.545 |
| C12-C9 | 1.542 |
| N1-H13 | 1.012 |
| N1-H14 | 1.012 |
| C2-H15 | 1.093 |
| C2-H16 | 1.093 |
| C5-H17 | 1.084 |
| C6-H18 | 1.085 |
| C7-H19 | 1.093 |
| O8-H20 | 0.968 |
| C9-H21 | 1.093 |
| C10-H22 | 1.088 |
| C10-H23 | 1.092 |
| C11-H24 | 1.087 |
| C11-H25 | 1.089 |
| C12-H26 | 1.091 |
| C12-H27 | 1.086 |

| angle | value (degrees) |
| --- | --- |
| N1-C2-C3 | 116.1 |
| C2-C3-O4 | 120.3 |
| C2-C3-C5 | 114.8 |
| O4-C3-C5 | 124.9 |
| C3-C5-C6 | 128.4 |
| C5-C6-C7 | 130.3 |
| C6-C7-O8 | 115.2 |
| C6-C7-C9 | 109.4 |
| O8-C7-C9 | 112.2 |
| C7-C9-C10 | 118.9 |
| C7-C9-C12 | 117.7 |
| C10-C9-C12 | 88.3 |
| C9-C10-C11 | 88.0 |
| C10-C11-C12 | 88.3 |

## COCCc1cccc(-c2ccc(C)cc2)c1

| bond | length (Å) |
| --- | --- |
| C1-O2 | 1.408 |
| O2-C3 | 1.409 |
| C3-C4 | 1.518 |
| C4-C5 | 1.503 |
| C5:C6 | 1.395 |
| C6:C7 | 1.390 |
| C7:C8 | 1.389 |
| C8:C9 | 1.397 |
| C9-C10 | 1.479 |
| C10:C11 | 1.396 |
| C11:C12 | 1.390 |
| C12:C13 | 1.393 |
| C13-C14 | 1.502 |
| C13:C15 | 1.395 |
| C15:C16 | 1.388 |
| C9:C17 | 1.397 |
| C17:C5 | 1.393 |
| C16:C10 | 1.397 |
| C1-H18 | 1.086 |
| C1-H19 | 1.094 |
| C1-H20 | 1.095 |
| C3-H21 | 1.098 |
| C3-H22 | 1.098 |
| C4-H23 | 1.090 |
| C4-H24 | 1.090 |
| C6-H25 | 1.083 |
| C7-H26 | 1.081 |
| C8-H27 | 1.081 |
| C11-H28 | 1.082 |
| C12-H29 | 1.083 |
| C14-H30 | 1.089 |
| C14-H31 | 1.091 |
| C14-H32 | 1.088 |
| C15-H33 | 1.083 |
| C16-H34 | 1.082 |
| C17-H35 | 1.084 |

| angle | value (degrees) |
| --- | --- |
| C1-O2-C3 | 111.5 |
| O2-C3-C4 | 108.6 |
| C3-C4-C5 | 110.8 |
| C4-C5-C6 | 120.7 |
| C4-C5-C17 | 120.5 |
| C6-C5-C17 | 118.8 |
| C5-C6-C7 | 120.4 |
| C6-C7-C8 | 120.3 |
| C7-C8-C9 | 120.4 |
| C8-C9-C10 | 120.8 |
| C8-C9-C17 | 118.6 |
| C10-C9-C17 | 120.7 |
| C9-C10-C11 | 121.2 |
| C9-C10-C16 | 120.7 |

## CN(C)c1cncc(C2CC2)c1

| bond | length (Å) |
| --- | --- |
| C1-N2 | 1.448 |
| N2-C3 | 1.449 |
| N2-C4 | 1.390 |
| C4:C5 | 1.408 |
| C5:N6 | 1.330 |
| N6:C7 | 1.333 |
| C7:C8 | 1.393 |
| C8-C9 | 1.482 |
| C9-C10 | 1.508 |
| C10-C11 | 1.497 |
| C8:C12 | 1.391 |
| C12:C4 | 1.399 |
| C11-C9 | 1.508 |
| C1-H13 | 1.097 |
| C1-H14 | 1.086 |
| C1-H15 | 1.089 |
| C3-H16 | 1.086 |
| C3-H17 | 1.088 |
| C3-H18 | 1.097 |
| C5-H19 | 1.080 |
| C7-H20 | 1.083 |
| C9-H21 | 1.081 |
| C10-H22 | 1.079 |
| C10-H23 | 1.080 |
| C11-H24 | 1.080 |
| C11-H25 | 1.079 |
| C12-H26 | 1.080 |

| angle | value (degrees) |
| --- | --- |
| C1-N2-C3 | 115.4 |
| C1-N2-C4 | 117.1 |
| C3-N2-C4 | 117.3 |
| N2-C4-C5 | 121.6 |
| N2-C4-C12 | 121.8 |
| C5-C4-C12 | 116.6 |
| C4-C5-N6 | 123.7 |
| C5-N6-C7 | 118.3 |
| N6-C7-C8 | 123.3 |
| C7-C8-C9 | 119.8 |
| C7-C8-C12 | 117.8 |
| C9-C8-C12 | 122.4 |
| C8-C9-C10 | 120.6 |
| C8-C9-C11 | 120.3 |